**Bond strengths (computed, isolated molecules, 298.15 K, some bonds left out, from a machine-learned potential, ±0.5 kcal/mol)**

CC(=O)NCC(C)(C)C1CC1

| bond | radicals formed | bond dissociation enthalpy (kcal/mol) |
| --- | --- | --- |
| C-C | [CH3] + CC(C)(CN[C]=O)C1CC1 | 88.0 |
| C-N | C[C]=O + CC(C)(C[NH])C1CC1 | 96.7 |
| C-N | CC([NH])=O + [CH2]C(C)(C)C1CC1 | 97.7 |
| C-C | [CH2]NC(C)=O + C[C](C)C1CC1 | 79.7 |
| C-C | C[C](CNC(C)=O)C1CC1 + [CH3] | 86.2 |
| C-C | C[C](C)CNC(C)=O + [CH]1CC1 | 96.3 |
| C-H | [CH2]C(=O)NCC(C)(C)C1CC1 + [H] | 98.4 |
| N-H | CC(=O)[N]CC(C)(C)C1CC1 + [H] | 107.2 |
| C-H | CC(=O)N[CH]C(C)(C)C1CC1 + [H] | 95.1 |
| C-H | [CH2]C(C)(CNC(C)=O)C1CC1 + [H] | 101.8 |
| C-H | CC(=O)NCC(C)(C)[C]1CC1 + [H] | 105.3 |
| C-H | CC(=O)NCC(C)(C)C1[CH]C1 + [H] | 108.2 |

CCOc1conn1

| bond | radicals formed | bond dissociation enthalpy (kcal/mol) |
| --- | --- | --- |
| C-C | [CH3] + [CH2]Oc1conn1 | 90.4 |
| C-O | CC[O] + [c]1conn1 | 108.4 |
| C-H | [CH2]COc1conn1 + [H] | 103.2 |
| C-H | C[CH]Oc1conn1 + [H] | 97.8 |

CSc1cc(N)nc(OC(C)=O)n1

| bond | radicals formed | bond dissociation enthalpy (kcal/mol) |
| --- | --- | --- |
| C-S | [CH3] + CC(=O)Oc1nc(N)cc([S])n1 | 76.9 |
| C-S | C[S] + CC(=O)Oc1n[c]cc(N)n1 | 86.5 |
| C-N | CSc1c[c]nc(OC(C)=O)n1 + [NH2] | 109.0 |
| C-O | CSc1cc(N)n[c]n1 + CC([O])=O | 100.8 |
| C-O | CSc1cc(N)nc([O])n1 + C[C]=O | 84.5 |
| C-C | CSc1cc(N)nc(O[C]=O)n1 + [CH3] | 92.2 |
| C-H | [CH2]Sc1cc(N)nc(OC(C)=O)n1 + [H] | 95.3 |
| C-H | CSc1[c]c(N)nc(OC(C)=O)n1 + [H] | 115.9 |
| N-H | CSc1cc([NH])nc(OC(C)=O)n1 + [H] | 100.3 |
| C-H | [CH2]C(=O)Oc1nc(N)cc(SC)n1 + [H] | 98.8 |

CC(C)(C)c1ccc2cccc(F)c2c1

| bond | radicals formed | bond dissociation enthalpy (kcal/mol) |
| --- | --- | --- |
| C-C | C[C](C)C + Fc1cccc2cc[c]cc12 | 99.3 |
| C-F | CC(C)(C)c1ccc2ccc[c]c2c1 + [F] | 126.7 |
| C-H | [CH2]C(C)(C)c1ccc2cccc(F)c2c1 + [H] | 102.2 |
| C-H | CC(C)(C)c1[c]cc2cccc(F)c2c1 + [H] | 111.4 |
| C-H | CC(C)(C)c1c[c]c2cccc(F)c2c1 + [H] | 113.0 |
| C-H | CC(C)(C)c1ccc2[c]ccc(F)c2c1 + [H] | 113.9 |
| C-H | CC(C)(C)c1ccc2c[c]cc(F)c2c1 + [H] | 113.1 |
| C-H | CC(C)(C)c1ccc2cc[c]c(F)c2c1 + [H] | 115.4 |
| C-H | CC(C)(C)c1[c]c2c(F)cccc2cc1 + [H] | 112.8 |